Calculated heats of reaction (gas phase, 298.15 K, ±0.04 eV)

reaction: type; reaction enthalpy (eV)
COC(=O)c1cc(C(C)(C)C)cc(F)n1 + O ⇌ CC(C)(C)c1cc(F)nc(C(=O)O)c1 + CO: hydrolysis of the C(=O)-O bond; 0.095
COC(=O)c1cc(C(C)(C)C)cc(F)n1 + O[N+](=O)[O-] ⇌ COC(=O)c1cc(C(C)(C)C)c([N+](=O)[O-])c(F)n1 + O: nitration of the aromatic ring with nitric acid; -0.778
COC(=O)c1cc(C(C)(C)C)cc(F)n1 + ClCl ⇌ COC(=O)c1cc(C(C)(C)C)c(Cl)c(F)n1 + Cl: chlorination of the aromatic ring; -0.988
COC(=O)c1cc(C(C)(C)C)cc(F)n1 + ClCl ⇌ CC(C)(C)c1cc(F)nc(C(=O)OCCl)c1 + Cl: chlorination of a saturated carbon; -1.209
COC(=O)c1cc(C(C)(C)C)cc(F)n1 + ClCl ⇌ COC(=O)c1cc(C(C)(C)CCl)cc(F)n1 + Cl: chlorination of a saturated carbon; -1.212
COC(=O)c1cc(C(C)(C)C)cc(F)n1 + C ⇌ CC(C)C + COC(=O)c1cc(C)cc(F)n1: exchange of groups with methane; 0.164
COC(=O)c1cc(C(C)(C)C)cc(F)n1 + O[N+](=O)[O-] ⇌ COC(=O)c1nc(F)cc(C(C)(C)C)c1[N+](=O)[O-] + O: nitration of the aromatic ring with nitric acid; -0.730